**Computed isomers (gas phase, 298.15 K, ±0.3 kcal/mol)**

**C9H12**

isomer	ΔH relative to the lowest isomer listed (kcal/mol)
CC#C/C=C(\C)C1CC1	0.0
CC#C/C=C(/C)C1CC1	1.3

**C9H12ClF5O4S4**

isomer	ΔH relative to the lowest isomer listed (kcal/mol)
O=S(=O)(CCC(F)(F)F)[C@@H]1SC[C@@H](C(F)F)[C@@H](S(=O)(=O)CCl)S1	0.0
O=S(=O)(CCC(F)(F)F)[C@@H]1SC[C@H](C(F)F)[C@@H](S(=O)(=O)CCl)S1	0.1
O=S(=O)(CCC(F)(F)F)[C@@H]1SC[C@@H](C(F)F)[C@H](S(=O)(=O)CCl)S1	1.1
O=S(=O)(CCC(F)(F)F)[C@@H]1SC[C@H](C(F)F)[C@H](S(=O)(=O)CCl)S1	5.4